# Reaction enthalpies from bond strengths (computed, gas phase, 298.15 K, bond dissociation enthalpies in kcal/mol, from a machine-learned potential, ±0.6 kcal/mol)

COCC(=O)Nc1cccc(C#N)c1 + hydrogen, [H][H] -> N#Cc1cccc(N)c1 + COCC=O
Broken: N-C in COCC(=O)Nc1cccc(C#N)c1 87.9, H-H in hydrogen, [H][H] 104.1
Formed: N-H in N#Cc1cccc(N)c1 92.9, C-H in COCC=O 88.8
ΔH = 192.0 - 181.7 = 10.3 kcal/mol